Bonds broken and formed (calculated, isolated molecules, 298.15 K, bond dissociation enthalpies in kcal/mol, ±0.5 kcal/mol)

CC#C[SiH2]OCC1CO1 + CCl -> C + CC#C[SiH2]OCC1OC1Cl
Broken: H-C in CC#C[SiH2]OCC1CO1 104.0, C-Cl in CCl 83.6
Formed: H-C in C 104.7, C-Cl in CC#C[SiH2]OCC1OC1Cl 89.2
ΔH = 187.6 - 193.9 = -6.3 kcal/mol

CC(=O)CO[SiH3] + C -> CO[SiH3] + CC(C)=O
Broken: O-C in CC(=O)CO[SiH3] 89.8, C-H in C 104.7
Formed: O-C in CO[SiH3] 94.0, C-H in CC(C)=O 96.4
ΔH = 194.5 - 190.4 = 4.1 kcal/mol